Computed bond strengths (isolated molecules, 298.15 K, from a machine-learned potential, ±1.9 kJ/mol)

CC(C)CSCF:

bond: radicals formed, bond dissociation enthalpy (kJ/mol)
C-C: [CH3] + C[CH]CSCF, 365.9
C-C: C[CH]C + [CH2]SCF, 345.3
C-S: [CH2]C(C)C + FC[S], 312.5
C-S: CC(C)C[S] + [CH2]F, 314.8
C-F: [CH2]SCC(C)C + [F], 437.9
C-H: [CH2]C(C)CSCF + [H], 426.8
C-H: C[C](C)CSCF + [H], 400.8
C-H: CC(C)[CH]SCF + [H], 396.4
C-H: CC(C)CS[CH]F + [H], 399.9

CC(C)CSCN:

C-C: [CH3] + C[CH]CSCN, 364.1
C-C: C[CH]C + [CH2]SCN, 335.6
C-S: [CH2]C(C)C + NC[S], 309.5
C-S: CC(C)C[S] + [CH2]N, 282.4
C-N: [CH2]SCC(C)C + [NH2], 331.4
C-H: [CH2]C(C)CSCN + [H], 426.1
C-H: C[C](C)CSCN + [H], 398.2
C-H: CC(C)[CH]SCN + [H], 388.9
C-H: CC(C)CS[CH]N + [H], 374.1
N-H: CC(C)CSC[NH] + [H], 420.1

CC(C)CSCN(C)C:

C-C: [CH3] + C[CH]CSCN(C)C, 363.7
C-C: C[CH]C + [CH2]SCN(C)C, 335.6
C-S: [CH2]C(C)C + CN(C)C[S], 305.3
C-S: CC(C)C[S] + [CH2]N(C)C, 276.8
C-N: [CH2]SCC(C)C + C[N]C, 304.2
C-N: C[N]CSCC(C)C + [CH3], 330.6
C-H: [CH2]C(C)CSCN(C)C + [H], 426.3
C-H: C[C](C)CSCN(C)C + [H], 397.0
C-H: CC(C)[CH]SCN(C)C + [H], 390.3
C-H: CC(C)CS[CH]N(C)C + [H], 371.6
C-H: [CH2]N(C)CSCC(C)C + [H], 389.8

CC(C)CSCO:

C-C: [CH3] + C[CH]CSCO, 364.5
C-C: C[CH]C + [CH2]SCO, 342.6
C-S: [CH2]C(C)C + OC[S], 313.4
C-S: CC(C)C[S] + [CH2]O, 301.2
C-O: [CH2]SCC(C)C + [OH], 368.1
C-H: [CH2]C(C)CSCO + [H], 428.2
C-H: C[C](C)CSCO + [H], 399.0
C-H: CC(C)[CH]SCO + [H], 394.9
C-H: CC(C)CS[CH]O + [H], 387.5
O-H: CC(C)CSC[O] + [H], 435.6

CC(C)CSC[N+](=O)[O-]:

C-C: [CH3] + C[CH]CSC[N+](=O)[O-], 363.2
C-C: C[CH]C + [CH2]SC[N+](=O)[O-], 347.7
C-S: [CH2]C(C)C + O=[N+]([O-])C[S], 321.1
C-S: CC(C)C[S] + [CH2][N+](=O)[O-], 302.9
C-H: [CH2]C(C)CSC[N+](=O)[O-] + [H], 426.9
C-H: C[C](C)CSC[N+](=O)[O-] + [H], 401.9
C-H: CC(C)[CH]SC[N+](=O)[O-] + [H], 398.7
C-H: CC(C)CS[CH][N+](=O)[O-] + [H], 373.9
C-N: [CH2]SCC(C)C + O=[N+][O-], 217.7

CCCSCC(C)(C)C:

C-C: [CH3] + [CH2]CSCC(C)(C)C, 370.8
C-C: [CH2]C + [CH2]SCC(C)(C)C, 338.8
C-S: [CH2]CC + CC(C)(C)C[S], 302.6
C-S: CCC[S] + [CH2]C(C)(C)C, 307.8
C-C: [CH2]SCCC + C[C](C)C, 329.5
C-C: CCCSC[C](C)C + [CH3], 357.2
C-H: [CH2]CCSCC(C)(C)C + [H], 424.6
C-H: C[CH]CSCC(C)(C)C + [H], 407.0
C-H: CC[CH]SCC(C)(C)C + [H], 386.9
C-H: CCCS[CH]C(C)(C)C + [H], 387.9
C-H: [CH2]C(C)(C)CSCCC + [H], 427.8